## Computed tautomeric equilibria (gas phase, 298.15 K, from a machine-learned potential, ±0.6 kcal/mol)

tautomer A,tautomer B,ΔH (A to B) (kcal/mol),ΔG (A to B) (kcal/mol)
C#CCN=C(O)OCN,C#CCNC(=O)OCN,-18.4,-19.1
O=[N+]([O-])C1C=NC(=S)C=N1,O=[N+]([O-])c1cnc(S)cn1,-27.1,-27.1
[O-][N+](O)=C1C=NC(=S)C=N1,O=[N+]([O-])c1cnc(S)cn1,-18.6,-19.2
O=[N+]([O-])c1c[nH]c(=S)cn1,O=[N+]([O-])c1cnc(S)cn1,-2.6,-2.9
C#CCNC(O)=Cc1ccc(N)cc1,C#CCNC(=O)Cc1ccc(N)cc1,-21.6,-22.1
C#CCN=C(O)Cc1ccc(N)cc1,C#CCNC(=O)Cc1ccc(N)cc1,-14.1,-14.8
C=C(O)NCNc1cccc(C(F)(F)F)c1,CC(=O)NCNc1cccc(C(F)(F)F)c1,-26.3,-27.1
CC(O)=NCNc1cccc(C(F)(F)F)c1,CC(=O)NCNc1cccc(C(F)(F)F)c1,-13.6,-14.6
CC(=O)OC1=CC=CNC1=Cc1ccccc1,CC(=O)Oc1cccnc1Cc1ccccc1,-19.5,-18.7
C=C(O)Oc1cccnc1Cc1ccccc1,CC(=O)Oc1cccnc1Cc1ccccc1,-24.7,-25.0
C=C(O)OC1=CC=CNC1=Cc1ccccc1,CC(=O)Oc1cccnc1Cc1ccccc1,-43.8,-43.5
N=C(O)c1ccccn1,NC(=O)c1ccccn1 (2-carbamoylpyridine),-11.6,-12.2